**Computed enthalpies of homolysis of N#Cc1occ(OC(F)C#Cn2cnnc2F)c1CCOB(O)O (gas phase, 298.15 K, machine-learned potential, ±3 kJ/mol)**

bond: radicals formed, enthalpy of homolysis (kJ/mol)
B-O: N#Cc1occ(OC(F)C#Cn2cnnc2F)c1CCO[B]O + [OH], 610.7
C-C: [C]#N + OB(O)OCCc1[c]occ1OC(F)C#Cn1cnnc1F, 585.1
B-O: N#Cc1occ(OC(F)C#Cn2cnnc2F)c1CC[O] + O[B]O, 568.8
C-F: N#Cc1occ(OC(F)C#Cn2[c]nnc2)c1CCOB(O)O + [F], 541.2
C-C: N#Cc1occ(O[CH]F)c1CCOB(O)O + [C]#Cn1cnnc1F, 513.0
C-H: N#Cc1o[c]c(OC(F)C#Cn2cnnc2F)c1CCOB(O)O + [H], 511.0
C-H: N#Cc1occ(OC(F)C#Cn2[c]nnc2F)c1CCOB(O)O + [H], 501.6
O-H: N#Cc1occ(OC(F)C#Cn2cnnc2F)c1CCOB([O])O + [H], 492.0
C-C: N#Cc1[c]c(OC(F)C#Cn2cnnc2F)co1 + [CH2]COB(O)O, 490.1
C-O: N#Cc1oc[c]c1CCOB(O)O + [O]C(F)C#Cn1cnnc1F, 463.7
C-N: [C]#CC(F)Oc1coc(C#N)c1CCOB(O)O + FC1=NN=C[N]1, 459.4
C-F: N#Cc1occ(O[CH]C#Cn2cnnc2F)c1CCOB(O)O + [F], 431.2
C-O: [CH2]Cc1c(OC(F)C#Cn2cnnc2F)coc1C#N + [O]B(O)O, 413.1
C-H: N#Cc1occ(OC(F)C#Cn2cnnc2F)c1C[CH]OB(O)O + [H], 400.0
C-H: N#Cc1occ(O[C](F)C#Cn2cnnc2F)c1CCOB(O)O + [H], 386.8
C-H: N#Cc1occ(OC(F)C#Cn2cnnc2F)c1[CH]COB(O)O + [H], 375.3
C-C: [CH2]c1c(OC(F)C#Cn2cnnc2F)coc1C#N + [CH2]OB(O)O, 326.8
C-O: N#Cc1occ([O])c1CCOB(O)O + F[CH]C#Cn1cnnc1F, 258.3